# Electron affinities of radicals (computed, gas phase, 298.15 K, ±2 kJ/mol)

radical: anion; electron affinity (kJ/mol)
[CH2]S(=O)(=O)c1ccnc(C=C)c1: C=Cc1cc(S([CH2-])(=O)=O)ccn1; 261
C=Cc1cc([S])ccn1: C=Cc1cc([S-])ccn1; 281